Reaction enthalpies from bond strengths (computed, isolated molecules, 298.15 K, bond dissociation enthalpies in kJ/mol, ±2 kJ/mol):

CN(C)c1ncccn1 + chloromethane (CCl) → methane (C) + CN(C)c1nccc(Cl)n1; broken H-C in CN(C)c1ncccn1 441.6, C-Cl in chloromethane (CCl) 349.7; formed H-C in methane (C) 438.0, C-Cl in CN(C)c1nccc(Cl)n1 385.7; ΔH 791.3 - 823.7 = -32.4 kJ/mol